## Bonds broken and formed, calculated (isolated molecules, 298.15 K, bond dissociation enthalpies in kJ/mol, ±2 kJ/mol)

Cc1nc(O)nn1CC(=O)c1cnc[nH]1 + Br (hydrogen bromide) → Brc1cnc[nH]1 + Cc1nc(O)nn1CC=O; broken C-C in Cc1nc(O)nn1CC(=O)c1cnc[nH]1 469.9, Br-H in Br (hydrogen bromide) 364.7; formed C-Br in Brc1cnc[nH]1 361.3, C-H in Cc1nc(O)nn1CC=O 375.8; ΔH 834.6 - 737.1 = 97.5 kJ/mol

N#Cc1ncc(-c2ccccc2)cn1 + BrBr (bromine) → Brc1ccccc1 (bromobenzene) + N#Cc1ncc(Br)cn1; broken C-C in N#Cc1ncc(-c2ccccc2)cn1 505.4, Br-Br in BrBr (bromine) 192.5; formed C-Br in Brc1ccccc1 (bromobenzene) 343.3, C-Br in N#Cc1ncc(Br)cn1 343.2; ΔH 697.9 - 686.5 = 11.4 kJ/mol

CCC1(F)CC(F)CO1 + F (hydrogen fluoride) → CF (fluoromethane) + CC1(F)CC(F)CO1; broken C-C in CCC1(F)CC(F)CO1 387.4, F-H in F (hydrogen fluoride) 570.3; formed C-F in CF (fluoromethane) 461.5, C-H in CC1(F)CC(F)CO1 438.2; ΔH 957.7 - 899.7 = 58.0 kJ/mol

C#CCC(C)(C)C(=O)O + Br (hydrogen bromide) → C#CBr (bromoacetylene) + CC(C)(C)C(=O)O; broken C-C in C#CCC(C)(C)C(=O)O 527.6, Br-H in Br (hydrogen bromide) 364.7; formed C-Br in C#CBr (bromoacetylene) 398.6, C-H in CC(C)(C)C(=O)O 428.3; ΔH 892.3 - 826.9 = 65.4 kJ/mol